Reaction energies (calculated, isolated molecules, 298.15 K, ±0.03 eV)

reaction,type,reaction enthalpy (eV),Gibbs energy of reaction (eV)
FC(F)(F)C1C=CC=C1 + BrBr (bromine) = FC(F)(F)C1C=CC(Br)C1Br,addition of bromine to the C=C bond,-1.018,-0.525
FC(F)(F)C1C=CC=C1 + C (methane) = CC1C=CC=C1 + FC(F)F (fluoroform),exchange of groups with methane,0.347,0.273